Tautomeric equilibria, computed (gas phase, 298.15 K, from a machine-learned potential, ±2 kJ/mol):

tautomer A	tautomer B	ΔH (A to B) (kJ/mol)	ΔG (A to B) (kJ/mol)
CC(=O)c1ccc(C2CCC2)o1	C=C(O)c1ccc(C2CCC2)o1	51.5	53.5
CC(=O)c1ccc(C2CCC2)o1	CC(O)=c1ccc(=C2CCC2)o1	86.8	86.6
CC(=O)c1ccc(C2CCC2)o1	CC(=O)C1C=CC(=C2CCC2)O1	79.2	77.5
CC(=O)c1ccc(C2CCC2)o1	C=C(O)C1C=CC(=C2CCC2)O1	127.4	127.7